# Calculated geometry (isolated molecules, Å, at the energy minimum)

## C=CC/C=N\OC(=O)Cc1ccc(OC)cc1, C13H15NO3

32
C=CC/C=N\OC(=O)Cc1ccc(OC)cc1
H -2.866 0.982 0.573
C 0.945 -2.614 -0.466
H -1.350 1.947 2.276
H 0.291 1.141 -2.303
C -2.541 -1.126 -1.620
H -3.269 0.799 -2.053
C 0.779 1.865 -0.349
H 1.084 -2.047 -1.387
H 2.949 1.944 1.338
C -2.295 0.320 -1.997
C -1.394 0.993 -0.994
H 2.869 3.196 2.597
C -1.007 1.767 1.268
C -0.292 -3.455 -0.602
H 1.551 -0.954 2.540
H 1.795 2.099 -0.626
H 2.522 3.619 0.907
H -1.838 0.344 -2.986
C 0.835 -1.661 0.694
H 0.027 -0.942 0.647
H 1.806 -3.266 -0.327
C 0.317 2.077 0.945
N -1.426 -3.094 -1.064
C 1.666 -1.665 1.734
H -0.285 -4.484 -0.264
O -3.602 -1.640 -1.434
O 1.073 2.571 1.961
C 2.430 2.845 1.670
C -1.847 1.232 0.308
C -0.082 1.321 -1.303
H 2.482 -2.373 1.804
O -1.328 -1.740 -1.486

Rotational constants (GHz): 0.682, 0.349, 0.262

## C=CN(C#C/C=N/O)N(C(N)=O)[C@@]1([C@@H](N)C(F)(F)F)C[C@H](Cl)SN1, C11H14ClF3N6O2S

38
C=CN(C#C/C=N/O)N(C(N)=O)[C@@]1([C@@H](N)C(F)(F)F)C[C@H](Cl)SN1
N 2.358 -2.710 -0.707
N 2.085 -0.109 -0.122
H -0.452 0.925 -1.325
C -0.846 1.357 1.035
H 2.679 -3.462 -1.298
N -1.027 4.703 1.972
C -3.449 0.677 0.056
H -3.335 1.710 0.353
H -2.524 -1.231 -0.154
C -0.012 -3.042 -1.347
C -0.584 2.475 1.412
H 1.409 -1.863 -2.299
O -0.381 5.876 2.368
C 1.180 -2.088 -1.258
N -1.163 0.121 0.618
H 0.893 3.943 1.996
C 0.240 -1.447 1.686
S 2.357 1.437 -0.783
F 0.293 -4.037 -2.194
H -0.216 -1.597 3.621
Cl 2.367 0.217 -3.539
H -1.108 6.498 2.446
C -0.164 3.767 1.821
H 1.074 1.997 -2.717
H 2.849 -0.747 -0.327
N -0.569 -1.231 2.757
F -0.354 -3.609 -0.194
F -1.109 -2.441 -1.840
H -0.207 -0.344 -2.516
H -4.406 0.341 -0.307
C 0.840 -0.697 -0.612
N -0.160 -0.830 0.491
O 1.203 -2.184 1.729
C 0.276 0.227 -1.728
C 1.423 1.077 -2.260
H -1.203 -0.456 2.789
H 2.191 -3.029 0.239
C -2.445 -0.195 0.136

Rotational constants (GHz): 0.285, 0.156, 0.127